## Tautomers, calculated (isolated molecules, 298.15 K, ±1.9 kJ/mol)

tautomer A: tautomer B, ΔH (A to B) (kJ/mol), ΔG (A to B) (kJ/mol), B at equilibrium (%)
CC(=O)NCc1ccco1: C=C(O)NCc1ccco1, 104.1, 108.1, <1
CC(=O)NCc1ccco1: CC(O)=NCc1ccco1, 56.1, 61.1, <1
CC(=O)NCc1cccs1: C=C(O)NCc1cccs1, 104.8, 107.6, <1
CC(=O)NCc1cccs1: CC(O)=NCc1cccs1, 55.0, 57.0, <1